**Conformers (computed, isolated molecules, atoms numbered as in the SMILES, hydrogens last, machine-learned potential, ±0.4 kJ/mol)**

C=Cc1cc2ccc(CC)cc2o1:

conformer: shape | ΔE (kJ/mol)
1: C1-C2-C3-C4 -180°; C7-C8-C9-C10 -89° | 0.0
2: C1-C2-C3-C4 -3°; C7-C8-C9-C10 81° | 7.0
3: C1-C2-C3-C4 -1°; C7-C8-C9-C10 29° | 11.5

C#CCC(=C=O)CS:

1: C2-C3-C4-C5 -120°; C3-C4-C7-S8 62°; C4-C7-S8-H14 64° | 0.0
2: C2-C3-C4-C5 -130°; C3-C4-C7-S8 59°; C4-C7-S8-H14 -78° | 1.9
3: C2-C3-C4-C5 119°; C3-C4-C7-S8 -71°; C4-C7-S8-H14 153° | 4.4
4: C2-C3-C4-C5 117°; C3-C4-C7-S8 93°; C4-C7-S8-H14 -56° | 8.2

14
C#CCC(=C=O)CS conformer 1, 0.0 kJ/mol
C -2.5594 1.0446 0.8896
C -1.5477 0.4015 1.0109
C -0.3007 -0.3569 1.1258
C 0.3026 -0.6490 -0.2292
C 0.4862 -1.8926 -0.6136
O 0.6531 -2.9932 -0.9561
C 0.6938 0.4771 -1.1364
S 1.9999 1.5486 -0.4509
H -3.4561 1.6052 0.7983
H -0.4842 -1.2837 1.6682
H 0.4144 0.2260 1.7100
H 0.9992 0.1137 -2.1137
H -0.1550 1.1472 -1.2787
H 2.9540 0.6116 -0.4242

14
C#CCC(=C=O)CS conformer 2, 1.9 kJ/mol
C -1.2983 -2.3343 -0.1271
C -0.9974 -1.3049 0.4231
C -0.6241 -0.0294 1.0381
C 0.6688 0.5049 0.4662
C 1.6303 0.9014 1.2689
O 2.4885 1.2517 1.9746
C 0.8446 0.6104 -1.0202
S -0.3944 1.6691 -1.8388
H -1.5709 -3.2493 -0.5916
H -0.5423 -0.1539 2.1172
H -1.4233 0.6932 0.8570
H 1.8097 1.0462 -1.2680
H 0.7945 -0.3761 -1.4778
H -1.3859 0.7709 -1.8216

14
C#CCC(=C=O)CS conformer 3, 4.4 kJ/mol
C -1.7248 2.2285 -0.0150
C -0.9094 1.5121 0.5083
C 0.0714 0.6112 1.1167
C 0.8617 -0.1422 0.0691
C 2.1679 0.0009 0.0068
O 3.3225 0.1333 -0.0478
C 0.1565 -1.0513 -0.8884
S -0.4372 -2.5327 0.0096
H -2.4409 2.8711 -0.4636
H -0.4546 -0.1057 1.7501
H 0.7403 1.1802 1.7615
H -0.7055 -0.5335 -1.3059
H 0.8130 -1.3553 -1.6988
H -1.4610 -2.8167 -0.8027

14
C#CCC(=C=O)CS conformer 4, 8.2 kJ/mol
C 0.3386 -1.0699 -2.4184
C 0.2850 -1.1472 -1.2170
C 0.2387 -1.2458 0.2451
C -0.3013 -0.0026 0.9173
C -1.4109 -0.0860 1.6195
O -2.3853 -0.1560 2.2511
C 0.4010 1.3174 0.7747
S -0.1824 2.3878 -0.5852
H 0.3791 -1.0046 -3.4775
H -0.3632 -2.1116 0.5213
H 1.2499 -1.4381 0.6110
H 0.2774 1.9301 1.6654
H 1.4674 1.1358 0.6507
H 0.0060 1.4907 -1.5582